## Isomers (calculated, isolated molecules, 298.15 K, ±1 kJ/mol)

### C14H15N3OS

isomer,relative enthalpy (kJ/mol)
O=C[C@@H]1CCC[C@H](Sc2nncc3cnccc23)C1,0.0
O=C[C@@H]1CCC[C@@H](Sc2nncc3cnccc23)C1,2.9

### C6H11NOS

isomer,relative enthalpy (kJ/mol)
C1CO[C@@H]2CSN[C@@H]2C1,0.0
C1CO[C@@H]2CSN[C@H]2C1,11.0